Electron affinities of radicals (calculated, gas phase, 298.15 K, ±1.9 kJ/mol)

| radical | anion | electron affinity (kJ/mol) |
| --- | --- | --- |
| CN(C)CNCC[NH] | CN(C)CNCC[NH-] | 96.6 |
| CN(C)C[N]CCN | CN(C)C[N-]CCN | 110.4 |
| CN(C)CN[CH]C=O | CN(C)CN[CH-]C=O | 111.5 |
| CN(C)C[N]CCc1ccccc1 | CN(C)C[N-]CCc1ccccc1 | 124.0 |
| CN(C)C[N]CC=O | CN(C)C[N-]CC=O | 150.1 |